Computed positions (Å), a relaxed molecule. Atoms in the order of the SMILES, hydrogens last

CO/C(Cc1ccco1)=N\CCCO

atom x y z
C1 1.961 0.796 2.077
O2 1.762 -0.087 0.976
C3 0.550 -0.662 0.791
C4 -0.574 -0.348 1.740
C5 -1.171 0.982 1.418
C6 -1.500 1.584 0.248
C7 -2.049 2.861 0.599
C8 -2.007 2.933 1.949
O9 -1.469 1.794 2.472
N10 0.341 -1.418 -0.205
C11 1.430 -1.609 -1.162
C12 0.894 -2.218 -2.449
C13 -0.175 -1.357 -3.104
O14 -1.398 -1.360 -2.388
H15 2.964 1.189 1.954
H16 1.245 1.617 2.062
H17 1.896 0.263 3.024
H18 -0.239 -0.344 2.776
H19 -1.311 -1.139 1.626
H20 -1.384 1.161 -0.735
H21 -2.424 3.617 -0.067
H22 -2.301 3.681 2.661
H23 1.914 -0.652 -1.379
H24 2.191 -2.256 -0.720
H25 1.725 -2.343 -3.146
H26 0.478 -3.207 -2.248
H27 -0.396 -1.727 -4.104
H28 0.205 -0.332 -3.211
H29 -1.158 -1.416 -1.453